One bond to hydrogen stretched or pressed, calculated positions (Å) and forces (kJ/mol/Å, ±0.9). Atoms in the order of the SMILES, hydrogens last

molecule	bond	relaxed length (Å)	length (Å)	force on H, away from its neighbour (kJ/mol/Å)	energy above the relaxed shape (kJ/mol)
C/N=C(/COC)Cc1ccncc1	C6–H20	1.094	0.963	603.4	34.9
CC(=O)C/C=C\[C@H]1C[C@H]1CC(C)=O	C10–H25	1.095	1.007	347.5	14.0
CC/C=C/C=N\S(C)(=O)=O	C8–H20	1.085	1.194	-264.9	15.9
C=C[C@H](CN(C)C)N=O	C7–H20	1.087	1.000	362.8	14.6

C/N=C(/COC)Cc1ccncc1

27
positions, forces
C -1.941 -1.323 -2.604 -2.9 -0.7 -0.9
N -1.817 -0.069 -1.889 -0.4 0.3 -0.4
C -1.255 -0.003 -0.751 1.9 0.9 1.6
C -1.109 1.369 -0.145 4.4 0.4 2.1
O -1.397 1.304 1.235 -10.5 -15.0 -5.7
C -1.081 2.516 1.881 -558.4 -106.3 61.1
C -0.663 -1.127 0.076 -1.7 -2.4 -2.6
C 0.811 -0.911 0.293 0.7 0.2 -2.4
C 1.712 -1.016 -0.765 1.6 -0.8 1.0
C 3.062 -0.786 -0.534 -3.1 0.8 3.3
N 3.567 -0.459 0.660 -0.8 -0.5 -1.0
C 2.697 -0.356 1.668 -2.4 -1.4 -1.0
C 1.329 -0.568 1.537 4.1 1.9 3.0
H -1.270 -2.117 -2.275 0.7 -1.3 0.2
H -1.759 -1.131 -3.659 0.3 0.5 0.1
H -2.969 -1.677 -2.515 1.6 0.8 0.0
H -0.073 1.709 -0.287 -1.4 -0.6 -2.5
H -1.775 2.060 -0.666 -0.9 0.6 0.4
H -1.659 3.348 1.469 -11.5 -1.3 2.2
H -0.143 2.715 1.793 588.2 121.6 -57.7
H -1.325 2.397 2.933 -10.7 0.1 0.1
H -1.173 -1.130 1.038 -0.1 0.2 0.4
H -0.833 -2.090 -0.399 0.5 2.2 1.3
H 1.369 -1.270 -1.760 0.4 0.3 0.3
H 3.775 -0.866 -1.343 0.8 -0.5 -1.9
H 3.117 -0.091 2.630 -0.4 0.4 -0.2
H 0.675 -0.457 2.391 0.3 -0.5 -0.7

CC(=O)C/C=C\[C@H]1C[C@H]1CC(C)=O

29
positions, forces
C 3.073 1.384 -0.784 3.0 -2.0 2.5
C 2.425 0.202 -0.117 -0.8 -0.6 -1.9
O 2.559 -0.027 1.066 0.1 0.1 0.4
C 1.583 -0.684 -1.018 1.3 -0.1 0.5
C 0.854 -1.751 -0.270 0.5 0.2 -0.6
C -0.463 -1.968 -0.335 1.3 2.2 -2.4
C -1.416 -1.194 -1.174 -0.4 0.7 2.9
C -2.888 -1.264 -0.871 -3.0 -0.1 -2.6
C -2.138 0.002 -0.587 6.3 -5.6 -0.5
C -1.848 0.411 0.827 250.8 -168.0 -123.4
C -0.619 1.290 0.952 4.7 -6.9 -5.3
C -0.061 1.471 2.335 4.8 1.0 1.5
O -0.111 1.812 -0.020 0.9 1.9 0.9
H 3.596 1.075 -1.689 0.0 -0.1 -0.8
H 3.761 1.868 -0.098 -0.8 -0.7 -0.8
H 2.288 2.082 -1.072 -2.2 2.7 -0.4
H 0.900 -0.038 -1.572 -0.7 -0.1 0.2
H 2.266 -1.123 -1.755 -0.2 0.4 0.7
H 1.454 -2.372 0.383 -0.4 0.1 -0.4
H -0.877 -2.767 0.269 -1.1 -1.0 1.5
H -1.150 -1.095 -2.217 0.7 -0.7 -2.0
H -3.586 -1.275 -1.694 1.5 -0.4 1.5
H -3.176 -1.871 -0.022 0.0 0.1 0.2
H -2.296 0.824 -1.269 -0.2 0.7 -0.8
H -2.618 0.932 1.215 -267.0 178.6 132.5
H -1.715 -0.458 1.475 5.5 -3.0 -3.1
H 0.561 2.360 2.375 -0.9 -1.0 0.0
H 0.563 0.603 2.557 -2.2 1.5 -1.1
H -0.855 1.521 3.079 -1.4 0.2 1.1

CC/C=C/C=N\S(C)(=O)=O

21
positions, forces
C -1.862 0.054 -2.516 1.0 -0.9 1.6
C -0.478 -0.351 -2.999 -1.5 2.2 -1.3
C 0.564 -0.437 -1.934 -2.5 1.4 4.9
C 0.372 -0.190 -0.629 3.3 -2.1 -6.4
C 1.490 -0.315 0.288 -0.5 0.9 4.0
N 1.524 -0.126 1.559 0.7 0.8 -4.2
S 0.119 0.333 2.333 4.5 -8.0 1.9
C 0.734 0.445 3.974 83.9 -216.1 65.4
O -0.833 -0.733 2.273 -3.2 -0.9 -1.6
O -0.262 1.644 1.898 1.1 -0.7 3.1
H -1.843 1.037 -2.048 0.1 -0.1 0.3
H -2.558 0.092 -3.351 0.0 -0.5 0.0
H -2.248 -0.657 -1.786 0.4 1.0 -1.4
H -0.523 -1.319 -3.505 0.0 -1.2 -0.5
H -0.124 0.353 -3.758 0.0 -0.7 0.1
H 1.560 -0.726 -2.258 1.0 -0.3 0.1
H -0.593 0.101 -0.243 -1.7 0.6 0.5
H 2.437 -0.612 -0.160 -0.2 -0.2 0.2
H -0.106 0.745 4.593 1.0 -6.8 3.3
H 1.144 -0.628 4.301 -91.1 237.9 -72.6
H 1.522 1.191 3.999 3.8 -6.8 2.5

C=C[C@H](CN(C)C)N=O

21
positions, forces
C -2.262 2.478 0.257 1.4 -1.3 -1.6
C -1.095 2.111 -0.269 -1.2 -0.9 0.1
C -0.731 0.689 -0.551 0.2 1.4 1.7
C 0.523 0.282 0.215 3.1 -1.3 -0.1
N 0.986 -1.048 -0.135 -5.7 9.0 1.7
C 2.306 -1.273 0.425 -2.2 -0.8 1.7
C 0.069 -2.079 0.320 -130.6 306.2 77.4
N -0.386 0.595 -2.006 -1.8 -2.7 -2.5
O -1.075 -0.189 -2.609 1.6 2.8 1.5
H -3.024 1.748 0.498 0.1 -0.2 0.1
H -2.483 3.515 0.460 -0.5 1.6 0.7
H -0.346 2.856 -0.514 0.0 -0.3 0.0
H -1.573 0.025 -0.354 0.4 -0.1 -0.3
H 1.316 0.990 -0.032 -0.7 1.3 -0.6
H 0.313 0.381 1.293 0.0 -0.5 -0.5
H 2.666 -2.254 0.121 1.4 -1.4 -0.1
H 2.997 -0.521 0.052 0.9 0.1 -1.0
H 2.306 -1.231 1.526 0.3 0.2 -0.1
H -0.102 -2.031 1.407 -3.3 5.5 0.7
H 0.452 -2.976 0.099 140.2 -324.8 -80.3
H -0.889 -1.992 -0.188 -3.7 6.2 1.3